# Geometry and vibrations, computed (isolated molecules, Å, at the energy minimum)

## CS(=O)(=O)c1ccc2cccc(C=O)c2c1, C12H10O3S

26
CS(=O)(=O)c1ccc2cccc(C=O)c2c1
O 1.482 0.191 -2.947
H 0.255 3.682 -2.206
H 1.917 -4.309 1.091
H 1.209 2.128 -3.397
C -0.784 3.529 -0.319
C -1.182 2.685 0.682
C -0.333 -1.418 0.513
H -1.013 4.583 -0.271
C -0.887 1.297 0.627
C -0.066 3.014 -1.416
C 0.094 -0.620 -0.520
C -0.168 0.772 -0.481
S 0.017 -3.152 0.452
C 1.666 -3.250 1.080
O 0.048 -3.560 -0.919
H 0.613 -1.047 -1.363
C 1.034 1.288 -2.701
H -1.865 0.853 2.496
C -1.312 0.434 1.666
H 1.689 -2.843 2.087
C -1.039 -0.907 1.621
H -1.370 -1.582 2.395
H 2.330 -2.706 0.414
O -0.850 -3.801 1.392
C 0.247 1.677 -1.510
H -1.732 3.062 1.533

Vibrational wavenumbers, cm⁻¹: 21, 54, 95, 114, 150, 177, 208, 227, 246, 263, 306, 326, 354, 411, 444, 458, 476, 510, 531, 535, 549, 638, 655, 663, 731, 766, 775, 803, 856, 866, 903, 936, 956, 976, 978, 991, 1001, 1018, 1073, 1086, 1122, 1163, 1185, 1193, 1229, 1244, 1291, 1351, 1361, 1379, 1391, 1411, 1439, 1459, 1462, 1476, 1485, 1543, 1621, 1632, 1666, 1752, 2926, 3059, 3165, 3174, 3176, 3183, 3186, 3210, 3215, 3234
Zero-point energy: 511.5 kJ/mol
Entropy at 298.15 K (vibrations below 60 cm^-1 counted as 60): 486.6 J/(mol K)
Rotational constants (GHz): 0.902, 0.332, 0.257

## CS(=O)(=O)c1ccc2cccc(CN)c2c1, C12H13NO2S

29
CS(=O)(=O)c1ccc2cccc(CN)c2c1
C 1.620 -0.611 -0.340
H 2.143 2.700 -0.800
C 0.251 -0.649 -0.283
C 1.625 1.763 -0.649
N -2.467 -1.250 1.170
H 3.339 -3.127 1.768
H -2.805 -0.590 1.858
H -2.989 -2.107 1.301
C -1.921 0.556 -0.377
C -2.586 1.749 -0.515
H -3.746 -0.521 -0.399
H -2.445 3.887 -0.799
C -0.494 0.549 -0.413
C -1.890 2.966 -0.692
H 0.021 3.902 -0.871
C 2.329 0.595 -0.525
O 1.669 -3.206 -0.529
C 0.208 1.770 -0.595
C -2.693 -0.720 -0.177
H -3.668 1.757 -0.493
H 3.327 -1.347 1.928
H 1.799 -2.274 2.087
H -0.252 -1.591 -0.130
S 2.520 -2.116 -0.149
H -2.353 -1.474 -0.891
O 3.805 -1.944 -0.763
C -0.522 2.977 -0.732
H 3.408 0.573 -0.586
C 2.767 -2.217 1.598

Vibrational wavenumbers, cm⁻¹: 27, 60, 90, 109, 133, 168, 192, 217, 246, 256, 271, 302, 328, 356, 407, 434, 469, 477, 510, 522, 534, 548, 598, 644, 676, 721, 765, 777, 799, 844, 858, 861, 884, 921, 928, 975, 977, 985, 989, 995, 1042, 1081, 1097, 1123, 1160, 1173, 1184, 1193, 1229, 1264, 1291, 1304, 1351, 1371, 1375, 1398, 1415, 1430, 1459, 1463, 1476, 1486, 1526, 1542, 1629, 1638, 1656, 1669, 3006, 3058, 3066, 3165, 3173, 3174, 3181, 3183, 3202, 3212, 3225, 3499, 3588
Zero-point energy: 607.8 kJ/mol
Entropy at 298.15 K (vibrations below 60 cm^-1 counted as 60): 498.8 J/(mol K)
Rotational constants (GHz): 0.870, 0.327, 0.256

## CS(=O)(=O)c1cccc2ccc(S)cc12, C11H10O2S2

25
CS(=O)(=O)c1cccc2ccc(S)cc12
C 0.501 -2.795 -0.649
S 1.557 3.758 0.845
O -2.080 0.443 2.081
C 1.482 2.071 0.353
S -2.300 -0.408 0.947
C 0.372 -0.077 0.150
C 2.662 0.230 -0.655
C 0.376 1.281 0.559
H -3.884 0.993 0.003
H -3.097 -0.031 -1.236
H -0.485 1.680 1.073
C -0.678 -2.274 -0.081
O -3.152 -1.553 1.072
H 0.361 3.794 1.441
C 1.581 -1.974 -0.840
H 2.488 -2.357 -1.289
C 2.638 1.541 -0.270
H -2.241 1.399 -0.573
H 3.547 -0.184 -1.120
C -2.940 0.594 -0.362
C 1.541 -0.614 -0.455
C -0.743 -0.956 0.304
H 0.540 -3.835 -0.937
H -1.546 -2.900 0.062
H 3.501 2.174 -0.425

Vibrational wavenumbers, cm⁻¹: 60, 72, 110, 122, 185, 191, 205, 224, 243, 294, 300, 315, 355, 374, 412, 465, 483, 519, 538, 544, 564, 643, 653, 682, 764, 774, 798, 842, 848, 860, 901, 941, 955, 972, 976, 980, 999, 1010, 1082, 1125, 1161, 1171, 1186, 1218, 1240, 1295, 1348, 1352, 1373, 1401, 1405, 1458, 1464, 1465, 1478, 1536, 1609, 1634, 1663, 2713, 3058, 3163, 3174, 3179, 3181, 3196, 3204, 3213, 3217
Zero-point energy: 485.3 kJ/mol
Entropy at 298.15 K (vibrations below 60 cm^-1 counted as 60): 480.9 J/(mol K)
Rotational constants (GHz): 0.710, 0.398, 0.271

## CSc1ccc2cccc(C(C)(C)C)c2c1, C15H18S

34
CSc1ccc2cccc(C(C)(C)C)c2c1
C 2.761 -1.754 -0.726
H 0.281 0.576 3.293
H -3.227 0.470 0.491
C 0.840 -0.462 0.104
C 0.760 0.113 2.446
C 0.348 -0.476 -1.233
C -1.683 1.467 2.380
C -2.281 -0.067 0.572
H 3.701 -2.248 -0.515
H -0.696 1.847 -0.889
H -2.636 1.968 2.209
S 0.491 -1.145 -3.925
H 3.592 -1.639 1.790
C 2.645 -1.138 1.640
H -2.073 -0.529 -0.389
H -2.409 -0.869 1.299
C -1.184 0.899 1.048
H -0.581 0.011 -1.457
C 2.081 -1.117 0.345
H -1.848 0.683 3.120
C -1.048 2.106 0.105
C 0.159 0.173 1.204
H -0.992 2.200 2.795
H -0.343 2.825 0.524
H -1.783 -0.717 -3.239
H 2.787 -2.240 -2.801
H -1.413 -0.198 -4.893
H -0.881 0.797 -3.528
H -2.016 2.600 0.004
C 2.259 -1.752 -1.993
C 1.993 -0.530 2.674
H 2.411 -0.536 3.671
C -1.046 -0.222 -3.870
C 1.029 -1.096 -2.253

Vibrational wavenumbers, cm⁻¹: 42, 74, 85, 112, 120, 173, 183, 193, 228, 246, 281, 290, 322, 342, 348, 370, 378, 400, 406, 460, 489, 520, 539, 551, 585, 645, 676, 687, 753, 766, 799, 809, 843, 862, 882, 894, 925, 946, 948, 968, 973, 977, 988, 989, 1021, 1050, 1056, 1095, 1118, 1165, 1172, 1210, 1232, 1239, 1253, 1283, 1308, 1345, 1355, 1397, 1400, 1404, 1408, 1433, 1472, 1476, 1477, 1487, 1493, 1499, 1499, 1510, 1516, 1533, 1537, 1619, 1642, 1661, 3031, 3034, 3038, 3040, 3101, 3102, 3111, 3115, 3128, 3145, 3146, 3147, 3173, 3177, 3191, 3196, 3228, 3285
Zero-point energy: 758.5 kJ/mol
Entropy at 298.15 K (vibrations below 60 cm^-1 counted as 60): 514.3 J/(mol K)
Rotational constants (GHz): 0.669, 0.387, 0.260

## CSc1ccc2cccc(C(F)(F)F)c2c1, C12H9F3S

25
CSc1ccc2cccc(C(F)(F)F)c2c1
C 0.220 -0.257 1.705
H 0.012 0.582 -1.603
H 2.038 2.621 1.573
F -0.304 -1.719 -2.312
C -0.948 -1.464 -0.056
H 1.374 1.594 -3.096
C -0.205 -1.245 2.623
H 1.330 3.333 -3.438
C 0.992 2.555 -2.758
H -1.948 -3.244 0.532
C -0.148 -0.352 0.339
H -1.295 -3.055 2.914
H 1.297 0.905 3.170
S 1.662 2.990 -1.151
F -2.105 -2.712 -1.689
C 1.063 1.701 -0.127
C 1.430 1.790 1.242
H 0.088 -1.148 3.660
F -2.086 -0.576 -1.925
C -1.362 -1.621 -1.491
H -0.096 2.543 -2.740
C -0.973 -2.301 2.211
C -1.345 -2.409 0.857
C 1.018 0.837 2.127
C 0.290 0.652 -0.565

Vibrational wavenumbers, cm⁻¹: 46, 60, 85, 105, 114, 189, 192, 231, 272, 293, 319, 340, 348, 401, 432, 461, 508, 521, 532, 600, 602, 638, 663, 685, 748, 751, 763, 799, 843, 858, 868, 876, 942, 974, 980, 990, 994, 1006, 1081, 1115, 1157, 1166, 1171, 1193, 1217, 1249, 1295, 1349, 1354, 1364, 1410, 1421, 1477, 1479, 1488, 1495, 1538, 1631, 1642, 1670, 3046, 3137, 3152, 3177, 3180, 3194, 3206, 3223, 3249
Zero-point energy: 475.8 kJ/mol
Entropy at 298.15 K (vibrations below 60 cm^-1 counted as 60): 488.2 J/(mol K)
Rotational constants (GHz): 0.668, 0.391, 0.258

## CSc1ccc2cccc(F)c2c1, C11H9FS

22
CSc1ccc2cccc(F)c2c1
C 1.053 -1.291 -0.530
S 2.511 -2.025 -1.171
H -1.993 -2.430 0.483
H -3.429 -0.539 1.217
H 4.488 -0.996 -1.874
C -1.742 2.400 0.937
C -2.627 0.153 1.001
F 0.437 2.762 0.168
H -1.850 3.461 1.103
C -0.568 1.911 0.443
H 3.117 0.094 -2.142
H -3.722 1.877 1.610
H 0.143 -3.251 -0.400
C -1.407 -0.351 0.492
C -0.005 -2.192 -0.231
C -0.345 0.539 0.200
C -2.789 1.497 1.219
C 0.883 0.055 -0.314
C -1.194 -1.735 0.261
H 3.803 -0.101 -0.506
H 1.665 0.767 -0.525
C 3.571 -0.604 -1.442

Vibrational wavenumbers, cm⁻¹: 54, 92, 140, 160, 212, 249, 257, 311, 332, 379, 418, 488, 510, 523, 537, 572, 642, 655, 728, 752, 753, 792, 836, 865, 880, 895, 902, 974, 977, 984, 992, 1055, 1079, 1121, 1171, 1185, 1233, 1261, 1292, 1348, 1359, 1408, 1423, 1473, 1476, 1489, 1495, 1538, 1624, 1640, 1681, 3046, 3137, 3151, 3176, 3184, 3193, 3204, 3218, 3228
Zero-point energy: 441.1 kJ/mol
Entropy at 298.15 K (vibrations below 60 cm^-1 counted as 60): 431.6 J/(mol K)
Rotational constants (GHz): 1.392, 0.475, 0.355